Reaction enthalpies from bond strengths (calculated, gas phase, 298.15 K, bond dissociation enthalpies in kJ/mol, from a machine-learned potential, ±2 kJ/mol)

FCOCC(F)(F)F + hydrogen fluoride, F → FCC(F)(F)F + OCF: ΔH 19.3 kJ/mol
  broken: C-O in FCOCC(F)(F)F 346.5, F-H in hydrogen fluoride, F 570.3
  formed: C-F in FCC(F)(F)F 461.7, O-H in OCF 435.8